Geometry and vibrations, calculated (isolated molecules, Å, at the energy minimum)

COc1ccc(N[C@H](C(=O)O)[Si](C)(C)C)cc1, C12H19NO3Si

36
COc1ccc(N[C@H](C(=O)O)[Si](C)(C)C)cc1
H 4.099 2.622 -3.197
O 2.881 1.245 -4.159
H -1.011 0.165 4.328
C 2.109 0.819 -3.120
H 0.572 0.285 -4.507
Si -2.047 -0.361 2.165
C -0.001 -0.154 -2.486
H -1.645 -2.641 3.038
H -0.073 0.824 1.290
H 1.934 0.430 0.234
C -3.360 0.423 1.090
H -3.540 -0.128 0.166
C 4.165 1.738 -3.832
H -4.307 0.452 1.631
H -1.702 1.616 3.604
C 0.633 -1.048 1.960
H 4.633 2.002 -4.774
H -0.968 -0.553 -2.766
C 0.366 -0.118 -1.136
C 0.855 0.309 -3.465
C -0.391 -0.221 1.211
H 3.444 1.249 -1.485
H -2.761 0.438 4.382
O 1.107 -0.713 3.015
H -1.469 -0.633 -0.509
H -3.097 1.449 0.827
H 4.763 0.975 -3.330
C -1.864 0.551 3.771
O 0.930 -2.222 1.389
C -2.419 -2.167 2.434
H -2.484 -2.708 1.489
H 0.446 -2.232 0.544
C 2.483 0.860 -1.785
H -3.371 -2.287 2.953
N -0.520 -0.658 -0.171
C 1.611 0.394 -0.797

Frequencies (harmonic, cm-1): 21, 28, 43, 66, 87, 99, 112, 138, 151, 152, 159, 168, 175, 198, 214, 230, 254, 266, 295, 307, 339, 380, 425, 459, 521, 530, 569, 602, 615, 646, 658, 684, 696, 708, 716, 726, 748, 770, 779, 782, 812, 832, 840, 856, 870, 874, 891, 927, 933, 962, 1026, 1082, 1109, 1131, 1158, 1183, 1202, 1214, 1232, 1267, 1284, 1293, 1295, 1302, 1311, 1339, 1351, 1396, 1434, 1455, 1457, 1461, 1467, 1472, 1477, 1480, 1506, 1514, 1520, 1555, 1644, 1673, 1818, 3016, 3020, 3025, 3028, 3033, 3087, 3103, 3110, 3112, 3114, 3117, 3130, 3158, 3168, 3196, 3207, 3222, 3573, 3602
Zero-point energy: 774 kJ/mol
Entropy at 298.15 K (vibrations below 60 cm^-1 counted as 60): 602.3 J/(mol K)
Rotational constants (GHz): 0.888, 0.195, 0.180

CN(CO[C@H]1[C@H](C=O)CCC[C@H]1/C=N\O)c1ncon1, C12H18N4O4

38
CN(CO[C@H]1[C@H](C=O)CCC[C@H]1/C=N\O)c1ncon1
C -0.396 2.558 0.675
C 2.194 1.096 -1.512
H 2.642 1.514 -2.415
N -0.838 -3.784 0.885
C 0.305 1.234 0.767
H -3.192 -0.202 -0.148
C -2.292 -2.512 -1.164
H -0.438 3.500 3.488
C -2.166 -0.413 0.145
H -3.198 -2.055 -1.557
H -1.499 -2.421 -1.905
H 0.384 -0.636 -0.286
H 2.099 2.987 -0.484
H 3.555 2.064 -0.153
H 2.643 0.110 -1.357
H 0.243 1.877 -1.985
H 0.379 -4.860 2.254
N -0.639 3.353 1.645
O 0.377 -1.216 -2.798
H -2.002 -0.092 1.173
H 2.247 0.410 1.151
O 0.140 -2.857 2.635
H -0.775 2.919 -0.272
C -1.125 -2.435 0.967
H 0.532 0.460 -3.889
C 0.494 -0.018 -2.893
O -0.148 2.837 2.858
N -1.955 -1.831 0.077
O -1.382 0.334 -0.764
C 1.822 1.397 0.944
C 2.478 1.977 -0.302
C -0.083 -3.947 1.917
H -2.480 -3.561 -0.961
H 2.012 2.021 1.815
N -0.561 -1.816 1.984
H -0.070 0.717 1.651
C 0.012 0.377 -0.467
C 0.683 0.911 -1.720

Frequencies (harmonic, cm-1): 22, 41, 44, 59, 73, 80, 96, 113, 130, 148, 154, 175, 200, 220, 238, 262, 295, 308, 344, 367, 393, 403, 439, 452, 483, 528, 554, 579, 599, 637, 681, 705, 752, 764, 829, 858, 873, 890, 905, 913, 917, 920, 940, 942, 967, 973, 990, 1031, 1043, 1052, 1069, 1081, 1110, 1118, 1136, 1159, 1164, 1174, 1196, 1233, 1257, 1263, 1271, 1293, 1308, 1320, 1323, 1331, 1356, 1360, 1366, 1375, 1380, 1396, 1412, 1416, 1420, 1433, 1439, 1463, 1492, 1496, 1497, 1505, 1506, 1529, 1585, 1643, 1704, 1777, 2921, 3025, 3028, 3034, 3036, 3049, 3053, 3070, 3077, 3081, 3086, 3113, 3126, 3130, 3164, 3183, 3271, 3842
Zero-point energy: 820 kJ/mol
Entropy at 298.15 K (vibrations below 60 cm^-1 counted as 60): 599.5 J/(mol K)
Rotational constants (GHz): 0.430, 0.277, 0.225

CN(CO[C@H]1[C@@H](C=O)CCC[C@@H]1/C=N/O)c1ncon1, C12H18N4O4

38
CN(CO[C@H]1[C@@H](C=O)CCC[C@@H]1/C=N/O)c1ncon1
H 0.637 -1.865 1.710
C -1.505 -0.347 -1.788
O -2.379 1.126 -3.479
H 1.681 -1.274 -2.021
C -2.100 0.942 -2.317
C 1.340 -0.334 -2.467
H -0.144 -1.024 -0.264
N 1.059 0.005 3.783
H -0.715 -2.213 -2.486
O -0.948 0.807 0.276
C -0.438 -0.074 -0.717
O 1.465 1.175 4.472
H 0.014 0.308 -4.039
H 2.218 0.139 -2.912
N 1.881 0.172 0.770
H -2.294 1.719 -1.561
H -2.181 0.986 1.825
H -1.080 -2.349 1.703
N -0.314 1.747 3.293
H -1.733 -1.380 -3.658
C 0.804 0.557 -1.336
H -0.199 -2.209 3.232
H 0.694 -1.290 -4.283
C -0.962 -1.233 -2.904
H -2.284 -0.596 1.006
H -2.342 -0.851 -1.287
C -0.001 0.415 3.117
H 0.515 1.526 -1.760
H 0.757 3.101 4.529
C -0.316 -1.788 2.236
C -1.611 0.190 1.357
O 2.995 0.468 1.555
H 2.746 0.072 2.401
N -0.756 -0.409 2.349
H 2.707 1.478 -0.582
C 0.609 2.120 4.110
C 0.286 -0.618 -3.528
C 1.893 0.799 -0.335

Frequencies (harmonic, cm-1): 36, 48, 56, 89, 92, 98, 126, 135, 140, 167, 192, 200, 211, 222, 253, 260, 317, 325, 344, 354, 391, 423, 458, 467, 492, 519, 554, 573, 588, 604, 663, 684, 716, 771, 797, 851, 885, 892, 901, 909, 920, 941, 947, 963, 972, 992, 1013, 1037, 1039, 1060, 1070, 1082, 1096, 1106, 1131, 1152, 1155, 1170, 1199, 1228, 1252, 1257, 1287, 1299, 1302, 1305, 1315, 1332, 1347, 1355, 1371, 1379, 1386, 1398, 1418, 1431, 1433, 1437, 1457, 1470, 1483, 1485, 1490, 1496, 1507, 1531, 1586, 1635, 1711, 1766, 2977, 2998, 3010, 3024, 3034, 3034, 3042, 3050, 3053, 3078, 3098, 3106, 3110, 3112, 3137, 3151, 3272, 3720
Zero-point energy: 819 kJ/mol
Entropy at 298.15 K (vibrations below 60 cm^-1 counted as 60): 582.9 J/(mol K)
Rotational constants (GHz): 0.679, 0.221, 0.198

CN(CO[C@@H]1[C@@H](/C=N/O)CCC[C@H]1C=O)c1ncon1, C12H18N4O4

38
CN(CO[C@@H]1[C@@H](/C=N/O)CCC[C@H]1C=O)c1ncon1
C 1.167 1.473 -1.188
H -1.925 0.150 -1.423
N 1.390 0.169 -1.738
N -1.761 -1.786 -0.767
C 0.690 -0.257 -2.820
C -1.749 -0.525 -0.591
N -0.305 0.499 -3.407
H 3.193 -0.879 -2.007
H 2.897 -0.230 -0.375
H -0.933 -1.782 1.771
C -1.346 -0.260 3.241
C -1.439 0.045 0.758
H 0.242 0.852 4.210
H -2.080 0.534 3.404
H 0.689 -0.186 0.593
H -1.935 -3.035 -2.144
C 0.055 0.334 3.267
H 0.930 2.176 -1.981
O 0.055 1.573 -0.305
H -1.460 -0.972 4.060
H 2.026 -1.669 -0.947
H 0.792 -0.470 3.191
C 2.439 -0.703 -1.239
O -0.029 -1.433 -4.442
O -2.054 -2.084 -2.110
C -0.020 0.630 0.755
C -1.617 -0.941 1.906
H -2.119 0.892 0.908
H 1.829 2.584 2.997
H 2.081 1.762 -0.676
H -0.414 2.150 2.204
C 0.270 1.302 2.090
N 0.912 -1.422 -3.388
O 2.615 1.430 1.558
H -2.624 -1.355 1.877
H -1.457 -0.108 -5.086
C -0.681 -0.285 -4.361
C 1.674 1.826 2.207

Frequencies (harmonic, cm-1): 35, 49, 55, 70, 80, 98, 109, 125, 136, 141, 170, 183, 192, 208, 254, 273, 308, 315, 328, 363, 378, 390, 396, 425, 459, 470, 491, 529, 575, 601, 679, 700, 726, 763, 840, 858, 881, 898, 913, 914, 928, 953, 960, 967, 976, 991, 1001, 1016, 1035, 1075, 1077, 1082, 1106, 1119, 1145, 1162, 1173, 1178, 1184, 1222, 1231, 1270, 1277, 1293, 1309, 1315, 1318, 1336, 1346, 1357, 1367, 1383, 1391, 1405, 1408, 1428, 1434, 1442, 1446, 1464, 1491, 1494, 1496, 1502, 1505, 1527, 1586, 1644, 1700, 1772, 2925, 3006, 3021, 3026, 3029, 3030, 3045, 3060, 3075, 3085, 3089, 3091, 3098, 3144, 3152, 3157, 3274, 3842
Zero-point energy: 818 kJ/mol
Entropy at 298.15 K (vibrations below 60 cm^-1 counted as 60): 595.6 J/(mol K)
Rotational constants (GHz): 0.576, 0.267, 0.209

OC/C=C/c1ccc(F)cc1, C9H9FO

20
OC/C=C/c1ccc(F)cc1
C 2.432 1.455 1.658
H 1.116 2.900 2.518
C 1.471 -0.198 0.233
C 0.088 1.476 1.255
H -2.107 -0.846 -3.283
F 3.515 1.983 2.250
C -1.099 -1.266 -0.982
C 2.590 0.345 0.845
O -2.344 -1.732 -3.002
H -2.586 -2.766 -1.303
H 1.593 -1.063 -0.403
C 1.198 2.035 1.877
C -2.386 -1.732 -1.579
H -0.887 1.916 1.417
C -1.011 -0.185 -0.199
H 3.574 -0.075 0.700
H -1.925 0.360 0.019
H -3.213 -1.119 -1.210
H -0.220 -1.845 -1.240
C 0.200 0.356 0.428

Frequencies (harmonic, cm-1): 17, 71, 97, 128, 211, 300, 322, 339, 384, 418, 430, 482, 532, 569, 646, 722, 784, 823, 828, 861, 870, 956, 960, 975, 996, 1033, 1056, 1112, 1125, 1179, 1200, 1231, 1271, 1299, 1323, 1326, 1344, 1378, 1422, 1448, 1514, 1553, 1637, 1656, 1706, 3022, 3095, 3134, 3164, 3183, 3197, 3217, 3218, 3835
Zero-point energy: 416 kJ/mol
Entropy at 298.15 K (vibrations below 60 cm^-1 counted as 60): 417.6 J/(mol K)
Rotational constants (GHz): 4.171, 0.412, 0.384